Geometry and vibrations (calculated, gas phase, Å, at the energy minimum):

O=S(=O)(CN(O)c1ccco1)[C@@H]1NCCCS1, C9H14N2O4S2:

31
O=S(=O)(CN(O)c1ccco1)[C@@H]1NCCCS1 C9H14N2O4S2
H 0.118 -3.004 -2.804
H 2.792 3.106 -1.218
C -0.799 -2.461 -2.572
N 0.422 -1.093 -0.951
H -1.404 -2.402 -3.479
H -1.788 -4.232 -1.812
C 2.650 3.656 0.944
H 0.121 -0.549 -2.913
C -0.931 0.943 0.949
H 0.661 -1.687 1.013
H 1.731 3.275 2.985
C -0.441 -1.051 -2.128
O 0.020 1.233 3.071
H -1.725 1.553 1.387
H -0.772 1.208 -0.093
H -1.364 -0.483 -1.957
O -1.488 -1.115 2.431
C -1.584 -3.208 -1.505
S -1.484 -0.759 1.035
C 2.428 3.000 -0.214
H 0.896 -0.220 -0.767
N 0.310 1.023 1.699
C -0.101 -1.679 0.235
H -2.527 -2.712 -1.289
H -0.249 0.348 3.358
S -0.642 -3.383 0.036
C 1.826 3.032 1.944
O -2.688 -0.853 0.258
H 3.314 4.491 1.080
O 1.518 1.986 -0.017
C 1.178 2.041 1.294

Harmonic vibrations (cm^-1): 36, 40, 48, 75, 106, 122, 153, 180, 202, 225, 237, 272, 303, 318, 346, 365, 386, 431, 447, 470, 504, 507, 533, 573, 601, 657, 662, 680, 703, 710, 723, 777, 802, 831, 859, 873, 875, 893, 900, 937, 982, 988, 1007, 1030, 1073, 1082, 1084, 1127, 1148, 1169, 1176, 1193, 1211, 1218, 1241, 1260, 1290, 1297, 1313, 1327, 1336, 1361, 1387, 1418, 1423, 1438, 1470, 1475, 1480, 1507, 1514, 1573, 1669, 2986, 3042, 3050, 3072, 3094, 3099, 3106, 3133, 3152, 3265, 3295, 3303, 3556, 3714
Zero-point energy: 6.602 eV
Entropy at 298.15 K (vibrations below 60 cm^-1 counted as 60): 536.3 J/(mol K)
Rotational constants (GHz): 0.738, 0.263, 0.219

FC(F)(F)O[C@@H]1CCc2ccnnc2C1, C9H9F3N2O:

24
FC(F)(F)O[C@@H]1CCc2ccnnc2C1 C9H9F3N2O
H -0.227 -2.130 0.776
H 0.578 2.518 -0.501
C 0.020 1.591 -0.372
F -1.607 -2.735 -2.290
C -0.069 -0.821 -0.936
C 0.175 -0.156 1.462
C 0.341 -1.260 0.453
C -0.063 2.101 2.105
F -0.873 -1.169 -3.557
C 0.568 0.507 -1.293
H 1.392 -1.557 0.419
H -1.015 1.812 -0.644
F 0.084 -3.102 -3.575
H 1.649 0.413 -1.172
H -0.160 3.160 1.906
H 0.367 0.754 -2.333
C -0.051 1.623 3.409
N 0.060 0.333 3.718
H -1.156 -0.747 -1.005
O 0.385 -1.849 -1.847
C -0.486 -2.204 -2.794
C 0.053 1.186 1.078
H -0.138 2.289 4.256
N 0.172 -0.555 2.737

Harmonic vibrations (cm^-1): 30, 52, 62, 122, 144, 226, 250, 270, 285, 370, 406, 434, 453, 478, 509, 531, 581, 615, 636, 680, 693, 752, 761, 834, 860, 873, 904, 929, 957, 992, 1028, 1064, 1082, 1101, 1129, 1144, 1155, 1183, 1189, 1220, 1241, 1254, 1278, 1300, 1311, 1329, 1348, 1376, 1393, 1414, 1440, 1470, 1485, 1487, 1510, 1598, 1628, 3031, 3047, 3050, 3065, 3089, 3119, 3122, 3183, 3202
Zero-point energy: 4.882 eV
Entropy at 298.15 K (vibrations below 60 cm^-1 counted as 60): 460.2 J/(mol K)
Rotational constants (GHz): 1.684, 0.292, 0.266